Conformers (calculated, isolated molecules, atoms numbered as in the SMILES, hydrogens last, ±0.1 kcal/mol)

**COc1nccc(S(=O)(=O)CC(C)=O)n1**

conformer,shape,ΔE (kcal/mol)
1,C1-O2-C3-N4 -178°; C6-C7-S8-O9 13°; C7-S8-C11-C12 60°; S8-C11-C12-C13 59°,0.00
2,C1-O2-C3-N4 179°; C6-C7-S8-O9 -13°; C7-S8-C11-C12 68°; S8-C11-C12-C13 93°,0.37
3,C1-O2-C3-N4 0°; C6-C7-S8-O9 117°; C7-S8-C11-C12 70°; S8-C11-C12-C13 95°,0.43
4,C1-O2-C3-N4 -1°; C6-C7-S8-O9 10°; C7-S8-C11-C12 60°; S8-C11-C12-C13 54°,1.14

**C=C(/C=C/Cl)C(C)=O**

conformer,shape,ΔE (kcal/mol)
1,C1-C2-C3-C4 -180°; C1-C2-C6-C7 0°,0.00
2,C1-C2-C3-C4 -35°; C1-C2-C6-C7 5°,1.01
3,C1-C2-C3-C4 42°; C1-C2-C6-C7 -180°,2.44
4,C1-C2-C3-C4 165°; C1-C2-C6-C7 139°,3.33

**Cl[C@@H](CCc1ccccc1)[C@@H]1CO1**

conformer,shape,ΔE (kcal/mol)
1,Cl1-C2-C3-C4 -63°; C2-C3-C4-C5 -59°; C3-C4-C5-C6 -75°; Cl1-C2-C11-C12 147°,0.00
2,Cl1-C2-C3-C4 -66°; C2-C3-C4-C5 -58°; C3-C4-C5-C6 -74°; Cl1-C2-C11-C12 -100°,0.29
3,Cl1-C2-C3-C4 -63°; C2-C3-C4-C5 -59°; C3-C4-C5-C6 103°; Cl1-C2-C11-C12 15°,0.66
4,Cl1-C2-C3-C4 -70°; C2-C3-C4-C5 179°; C3-C4-C5-C6 92°; Cl1-C2-C11-C12 -102°,1.00
5,Cl1-C2-C3-C4 -176°; C2-C3-C4-C5 60°; C3-C4-C5-C6 50°; Cl1-C2-C11-C12 140°,1.25